Calculated geometry and vibrations (gas phase, Å, at the energy minimum):

**NC(=O)c1cnc2c(OCS)cc(COc3nn[nH]n3)cc2c1, C13H12N6O3S**

Vibrational wavenumbers, cm⁻¹: 10, 22, 34, 44, 52, 58, 87, 100, 125, 153, 170, 222, 241, 243, 272, 300, 315, 327, 342, 371, 377, 410, 441, 460, 474, 508, 513, 548, 566, 584, 598, 606, 653, 659, 694, 708, 716, 728, 744, 768, 772, 788, 800, 816, 878, 909, 943, 947, 978, 982, 1013, 1023, 1030, 1050, 1063, 1087, 1094, 1119, 1154, 1169, 1183, 1186, 1204, 1254, 1274, 1285, 1290, 1293, 1341, 1359, 1372, 1396, 1397, 1408, 1420, 1453, 1472, 1481, 1496, 1515, 1532, 1590, 1618, 1628, 1652, 1672, 1760, 2704, 3082, 3111, 3143, 3175, 3185, 3186, 3189, 3195, 3597, 3664, 3729
Zero-point energy: 6.965 eV
Entropy at 298.15 K (vibrations below 60 cm^-1 counted as 60): 615.9 J/(mol K)
Rotational constants (GHz): 0.294, 0.157, 0.124

35
NC(=O)c1cnc2c(OCS)cc(COc3nn[nH]n3)cc2c1
N -0.8417 -2.7534 4.1990
C -0.7490 -3.3172 2.9598
O -0.5722 -4.5089 2.7962
C -0.8416 -2.3783 1.8028
C -1.1845 -2.9238 0.5408
N -1.2842 -2.2205 -0.5613
C -1.0327 -0.8817 -0.4976
C -1.1275 -0.0907 -1.6812
O -1.5219 -0.5732 -2.8900
C -0.9891 -1.8013 -3.3809
S 0.8074 -1.9203 -3.3325
C -0.8951 1.2615 -1.6124
C -0.5542 1.8956 -0.3986
C -0.2963 3.3733 -0.3976
O 0.8505 3.7067 -1.2035
C 2.0233 3.3950 -0.6658
N 2.2210 3.0408 0.6230
N 3.5165 2.8503 0.7407
N 4.0182 3.0940 -0.4455
N 3.1398 3.4369 -1.3791
C -0.4343 1.1551 0.7484
C -0.6774 -0.2362 0.7154
C -0.5823 -1.0346 1.8771
H -0.8914 -3.3954 4.9702
H -1.2782 -1.8584 4.3135
H -1.3749 -3.9870 0.4743
H -1.4140 -2.6443 -2.8509
H -1.2725 -1.8142 -4.4284
H 0.8792 -2.4374 -2.1008
H -0.9684 1.8377 -2.5248
H -0.1530 3.7440 0.6154
H -1.1101 3.9134 -0.8735
H 5.0025 3.0154 -0.6337
H -0.1352 1.6236 1.6767
H -0.2770 -0.5667 2.8049

**O=CN(CCCO)Cc1cccs1, C9H13NO2S**

Vibrational wavenumbers, cm⁻¹: 27, 31, 49, 78, 102, 184, 193, 233, 256, 284, 327, 356, 394, 437, 485, 509, 572, 618, 640, 680, 714, 720, 765, 785, 843, 868, 871, 908, 918, 960, 980, 1030, 1050, 1061, 1100, 1102, 1126, 1179, 1192, 1231, 1268, 1273, 1281, 1332, 1364, 1388, 1404, 1408, 1420, 1428, 1445, 1472, 1480, 1483, 1490, 1496, 1510, 1583, 1724, 3005, 3007, 3030, 3040, 3055, 3078, 3088, 3090, 3113, 3207, 3226, 3256, 3715
Zero-point energy: 5.828 eV
Entropy at 298.15 K (vibrations below 60 cm^-1 counted as 60): 476.6 J/(mol K)
Rotational constants (GHz): 1.540, 0.374, 0.330

26
O=CN(CCCO)Cc1cccs1
O -0.7158 2.9748 0.7210
C -0.2432 2.2948 -0.1783
N -0.0287 0.9675 -0.1092
C -0.4330 0.2034 1.0637
C 0.6884 -0.0508 2.0709
C 0.9434 1.0946 3.0390
O 1.4399 2.2630 2.4225
C 0.6527 0.2705 -1.1839
C -0.1815 -0.8003 -1.8165
C 0.1319 -2.1222 -1.9645
C -0.8851 -2.8617 -2.6305
C -1.9528 -2.0817 -2.9670
S -1.7292 -0.4540 -2.4823
H 0.0575 2.7285 -1.1417
H -0.8265 -0.7450 0.6964
H -1.2495 0.7492 1.5353
H 1.6150 -0.2941 1.5462
H 0.4158 -0.9309 2.6594
H 1.6958 0.7843 3.7637
H 0.0232 1.3114 3.5920
H 0.6955 2.7127 2.0029
H 1.5674 -0.1909 -0.8053
H 0.9502 1.0175 -1.9203
H 1.0585 -2.5470 -1.6071
H -0.8292 -3.9181 -2.8410
H -2.8608 -2.3752 -3.4655